**Tautomers (calculated, gas phase, 298.15 K, ±2 kJ/mol)**

tautomer A                  tautomer B                  ΔH (A to B) (kJ/mol)  ΔG (A to B) (kJ/mol)  B at equilibrium (%)
NC1SC1(N=C(O)c1cnno1)C(F)F  NC1SC1(NC(=O)c1cnno1)C(F)F  -46                   -47                   >99
NCC#Cc1cccc(=O)[nH]1        NCC#Cc1cccc(O)n1            -1                    0                     51